**Isomers, computed (gas phase, 298.15 K, from a machine-learned potential, ±1 kJ/mol)**

C9H11NO2:

isomer: ΔH relative to the lowest isomer listed (kJ/mol)
- C#CC[C@H](C=C)N/C=C/C(=O)O: 14
- C#CC[C@H](C=C)N/C=C\C(=O)O: 0

C7H14BNO4S:

- NS(=O)(=O)[C@]12CCC[C@@H]1C[C@@H]2B(O)O: 119
- NS(=O)(=O)[C@]12CCC[C@H]1C[C@H]2B(O)O: 1
- NS(=O)(=O)[C@]12CCC[C@H]1C[C@@H]2B(O)O: 0